# Binding of pairs of molecules, calculated (isolated molecules, best geometry found, against the relaxed molecules far apart, ±0.1 kcal/mol)

{"pair": "C#[N+][O-] with fluoromethane (CF)", "energy_gained_on_contact_kcal_per_mol": 3.7, "closest_contact": "H···F 2.02 Å"}
{"pair": "furan (c1ccoc1) with urea (NC(N)=O)", "energy_gained_on_contact_kcal_per_mol": 5.7, "closest_contact": "O···H 2.10 Å"}
{"pair": "water (O) with acetaldehyde (CC=O)", "energy_gained_on_contact_kcal_per_mol": 6.3, "closest_contact": "H···O 1.94 Å"}

9
C#[N+][O-] and CF, energy gained on contact 3.7 kcal/mol
C -1.083 -0.712 -1.472
N -1.901 -1.395 -1.928
O -2.749 -2.103 -2.411
H -0.341 -0.094 -1.023
C 1.227 0.855 1.439
F 0.994 0.963 0.071
H 0.345 0.425 1.906
H 2.089 0.212 1.589
H 1.419 1.849 1.830

17
c1ccoc1 and NC(N)=O, energy gained on contact 5.7 kcal/mol
C -0.132 -3.343 -0.569
C 0.983 -2.753 0.112
C 0.744 -1.422 0.157
O -0.447 -1.139 -0.451
C -0.962 -2.323 -0.885
H -0.291 -4.383 -0.793
H 1.846 -3.254 0.512
H 1.267 -0.567 0.549
H -1.908 -2.268 -1.390
N -0.768 1.932 -0.313
C 0.248 2.390 0.486
N 0.111 3.704 0.886
O 1.195 1.704 0.822
H -0.792 0.931 -0.430
H -1.661 2.383 -0.234
H 0.958 4.087 1.268
H -0.391 4.322 0.274

10
O and CC=O, energy gained on contact 6.3 kcal/mol
O 0.083 2.183 -0.703
H 0.469 1.347 -0.993
H 0.405 2.839 -1.321
C -0.522 -0.662 0.893
C 0.367 -1.207 -0.176
O 0.882 -0.546 -1.050
H -0.092 -0.901 1.866
H -1.486 -1.169 0.841
H -0.653 0.411 0.790
H 0.549 -2.295 -0.146